## Computed conformers (isolated molecules, atoms numbered as in the SMILES, hydrogens last, ±0.4 kJ/mol)

### C#Cn1ccnc1C(=O)N[C@H]1CCCC[C@H](O)CC1

conformer: shape, ΔE (kJ/mol)
- 1: N6-C7-C8-O9 179°; C7-C8-N10-C11 -179°; C8-N10-C11-C12 153°; C15-C16-O17-H34 -63°, 0.00
- 2: N6-C7-C8-O9 179°; C7-C8-N10-C11 179°; C8-N10-C11-C12 152°; C15-C16-O17-H34 -144°; hydrogen bond O17-H···O9 2.12 Å, 1.04
- 3: N6-C7-C8-O9 -176°; C7-C8-N10-C11 -177°; C8-N10-C11-C12 81°; C15-C16-O17-H34 57°, 3.49
- 4: N6-C7-C8-O9 -179°; C7-C8-N10-C11 -179°; C8-N10-C11-C12 157°; C15-C16-O17-H34 46°, 4.66
- 5: N6-C7-C8-O9 -176°; C7-C8-N10-C11 -177°; C8-N10-C11-C12 81°; C15-C16-O17-H34 47°, 5.78

### C#Cn1ccnc1C(=O)N[C@H]1CCCC[C@@H](O)CC1

- 1: N6-C7-C8-O9 179°; C7-C8-N10-C11 -180°; C8-N10-C11-C12 156°; C15-C16-O17-H34 176°, 0.00
- 2: N6-C7-C8-O9 -179°; C7-C8-N10-C11 -178°; C8-N10-C11-C12 77°; C15-C16-O17-H34 177°, 2.06
- 3: N6-C7-C8-O9 -176°; C7-C8-N10-C11 -175°; C8-N10-C11-C12 85°; C15-C16-O17-H34 173°, 8.30
- 4: N6-C7-C8-O9 -177°; C7-C8-N10-C11 -180°; C8-N10-C11-C12 79°; C15-C16-O17-H34 -57°, 11.07
- 5: N6-C7-C8-O9 177°; C7-C8-N10-C11 178°; C8-N10-C11-C12 -53°; C15-C16-O17-H34 71°, 12.21

### CCNS(=O)(=O)CN

- 1: C1-C2-N3-S4 -83°; C2-N3-S4-O5 151°; N3-S4-C7-N8 -64°; S4-C7-N8-H17 -58°, 0.00
- 2: C1-C2-N3-S4 -175°; C2-N3-S4-O5 -19°; N3-S4-C7-N8 64°; S4-C7-N8-H17 -60°, 1.00
- 3: C1-C2-N3-S4 74°; C2-N3-S4-O5 12°; N3-S4-C7-N8 -62°; S4-C7-N8-H17 61°, 1.40
- 4: C1-C2-N3-S4 -82°; C2-N3-S4-O5 13°; N3-S4-C7-N8 177°; S4-C7-N8-H17 61°, 1.82
- 5: C1-C2-N3-S4 75°; C2-N3-S4-O5 142°; N3-S4-C7-N8 180°; S4-C7-N8-H17 -59°, 3.34

### C=C(C)[C@H]1N[C@H]1C1CCC1

- 1: C1-C2-C4-N5 12°; N5-C6-C7-C8 166°, 0.00
- 2: C1-C2-C4-N5 14°; N5-C6-C7-C8 172°, 3.75
- 3: C1-C2-C4-N5 24°; N5-C6-C7-C8 -79°, 3.88
- 4: C1-C2-C4-N5 -143°; N5-C6-C7-C8 -91°, 7.55
- 5: C1-C2-C4-N5 -137°; N5-C6-C7-C8 26°, 7.74